Electron affinities of radicals, computed (gas phase, 298.15 K, from a machine-learned potential, ±0.02 eV):

radical: anion; electron affinity (eV)
- CC(C)CN(C)C(=O)[CH]C1CC1: CC(C)CN(C)C(=O)[CH-]C1CC1; 1.408